Computed bonds broken and formed (gas phase, 298.15 K, bond dissociation enthalpies in kcal/mol, machine-learned potential, ±0.5 kcal/mol)

CS(=O)PCF + Cl -> CS(=O)PCCl + F: ΔH -7.0 kcal/mol
  broken: C-F in CS(=O)PCF 104.8, Cl-H in Cl 103.0
  formed: C-Cl in CS(=O)PCCl 78.5, F-H in F 136.3

C=C(C)CC(=O)SC + ClCl -> C=C(C)Cl + CSC(=O)CCl: ΔH -17.6 kcal/mol
  broken: C-C in C=C(C)CC(=O)SC 93.3, Cl-Cl in ClCl 57.8
  formed: C-Cl in C=C(C)Cl 94.0, C-Cl in CSC(=O)CCl 74.7

CC1CC(=O)N(Cl)C1 + N -> CN + O=C1CCCN1Cl: ΔH 13.2 kcal/mol
  broken: C-C in CC1CC(=O)N(Cl)C1 89.1, N-H in N 107.2
  formed: C-N in CN 84.2, C-H in O=C1CCCN1Cl 98.9

C#CCC=CCBr + [H][H] -> C#CCC=CC + Br: ΔH -14.0 kcal/mol
  broken: C-Br in C#CCC=CCBr 56.7, H-H in [H][H] 104.1
  formed: C-H in C#CCC=CC 87.6, Br-H in Br 87.2

CCOC1CCCC1S + O -> CO + COC1CCCC1S: ΔH 18.1 kcal/mol
  broken: C-C in CCOC1CCCC1S 86.9, O-H in O 118.6
  formed: C-O in CO 91.8, C-H in COC1CCCC1S 95.6

C=CCSC=CBr + BrBr -> C=CC(Br)SC=CBr + Br: ΔH -9.2 kcal/mol
  broken: C-H in C=CCSC=CBr 84.4, Br-Br in BrBr 46.0
  formed: C-Br in C=CC(Br)SC=CBr 52.4, H-Br in Br 87.2

C=CCCCNC(C)=O + F -> C=CCF + CCNC(C)=O: ΔH 12.8 kcal/mol
  broken: C-C in C=CCCCNC(C)=O 75.9, F-H in F 136.3
  formed: C-F in C=CCF 97.3, C-H in CCNC(C)=O 102.1